**Calculated bonds broken and formed (gas phase, 298.15 K, bond dissociation enthalpies in kJ/mol, machine-learned potential, ±2 kJ/mol)**

C#CCc1ccc([N+](=O)[O-])cc1 + hydrogen chloride (Cl) -> O=[N+]([O-])c1ccc(CC#CCl)cc1 + hydrogen ([H][H]); broken C-H in C#CCc1ccc([N+](=O)[O-])cc1 556.5, Cl-H in hydrogen chloride (Cl) 431.1; formed C-Cl in O=[N+]([O-])c1ccc(CC#CCl)cc1 457.4, H-H in hydrogen ([H][H]) 435.4; ΔH 987.6 - 892.8 = 94.8 kJ/mol